Calculated acidities (isolated molecules, 298.15 K, ±2 kJ/mol):

**O=C(O)N1CCC([N+](=O)[O-])C1**

| ion formed | atom | deprotonation enthalpy (kJ/mol) |
| --- | --- | --- |
| O=C([O-])N1CCC([N+](=O)[O-])C1 | O | 1405 |
| O=C(O)N1CC[C-]([N+](=O)[O-])C1 | C | 1448 |

**CC(=O)ON1CC([N+](=O)[O-])CC1=O**

| ion formed | atom | deprotonation enthalpy (kJ/mol) |
| --- | --- | --- |
| CC(=O)ON1C[C-]([N+](=O)[O-])CC1=O | C | 1424 |
| CC(=O)ON1CC([N+](=O)[O-])[CH-]C1=O | C | 1434 |
| [CH2-]C(=O)ON1CC([N+](=O)[O-])CC1=O | C | 1481 |